Reaction energies, calculated (gas phase, 298.15 K, ±0.7 kcal/mol)

| reaction | ΔH (kcal/mol) | Gibbs energy of reaction (kcal/mol) |
| --- | --- | --- |
| COC(CC(F)F)=NCCCl ⇌ C=CN=C(CC(F)F)OC + hydrogen chloride, Cl | 12.1 | 1.0 |
| COC(CC(F)F)=NC[SiH3] + chlorine, ClCl ⇌ COC(=NC[SiH3])C(Cl)C(F)F + hydrogen chloride, Cl | -21.3 | -20.3 |
| COC(CC(N)=O)=NCC(F)(F)F + hydrogen, [H][H] ⇌ COC(CC(N)=O)NCC(F)(F)F | -13.6 | -4.9 |
| COC(CC(N)=O)=NCCCl + hydrogen, [H][H] ⇌ COC(CC(N)=O)NCCCl | -12.5 | -4.4 |
| COC(CC(N)=O)=NCOC(F)(F)F + hydrogen, [H][H] ⇌ COC(CC(N)=O)NCOC(F)(F)F | -15.5 | -6.9 |
| COC(CC1CC1)=NCO + hydrogen, [H][H] ⇌ CCCCC(=NCO)OC | -36.2 | -28.4 |